Electron affinities of radicals (calculated, isolated molecules, 298.15 K, ±0.5 kcal/mol)

radical         anion            electron affinity (kcal/mol)
[S]C=Cc1ccncc1  [S-]C=Cc1ccncc1  62.5